Geometry and vibrations (computed, isolated molecules, Å, at the energy minimum):

CC(=O)C/C=C\c1cccc(F)c1, C11H11FO:

Vibrational wavenumbers, cm⁻¹: 16, 37, 69, 103, 121, 142, 217, 254, 271, 386, 409, 439, 466, 478, 523, 526, 556, 616, 669, 705, 746, 775, 810, 822, 885, 898, 930, 936, 986, 999, 1006, 1018, 1051, 1073, 1105, 1161, 1183, 1188, 1256, 1268, 1284, 1302, 1329, 1343, 1396, 1431, 1471, 1474, 1483, 1492, 1530, 1632, 1659, 1692, 1771, 3041, 3045, 3115, 3130, 3146, 3165, 3168, 3196, 3199, 3215, 3220
Zero-point energy: 120.1 kcal/mol
Entropy at 298.15 K (vibrations below 60 cm^-1 counted as 60): 460.4 J/(mol K)
Rotational constants (GHz): 2.048, 0.377, 0.329

24
C11H11FO
H -2.037 1.839 2.091
H -0.070 -4.451 0.911
C 0.527 1.252 -0.055
C -0.923 3.370 1.094
H 1.670 2.819 -1.019
C -0.464 -1.578 -1.040
O -1.355 -2.294 1.055
H -0.768 -0.015 1.118
C 1.328 0.191 -0.686
H 2.364 0.452 -0.870
C 0.858 2.580 -0.347
H -1.463 4.202 1.520
F 0.450 4.872 -0.078
H 1.241 -3.581 0.082
H -0.020 -4.349 -0.869
C -0.519 0.998 0.838
H 1.679 -1.654 -1.557
C -1.233 2.051 1.400
C -0.626 -2.548 0.122
H -1.207 -0.792 -0.931
C 0.126 3.602 0.223
C 0.928 -1.018 -1.105
H -0.663 -2.127 -1.964
C 0.177 -3.820 0.064

CC(=O)C/C=C\c1cccc(NC(C)=O)c1, C13H15NO2:

Vibrational wavenumbers, cm⁻¹: 15, 22, 39, 43, 54, 82, 104, 122, 129, 183, 226, 258, 276, 342, 368, 395, 427, 469, 486, 523, 540, 547, 564, 617, 638, 669, 674, 711, 750, 794, 819, 826, 885, 911, 918, 929, 977, 997, 1002, 1009, 1015, 1034, 1051, 1058, 1080, 1109, 1184, 1189, 1201, 1257, 1267, 1268, 1280, 1303, 1351, 1359, 1396, 1408, 1438, 1447, 1471, 1479, 1480, 1490, 1498, 1528, 1580, 1635, 1660, 1686, 1756, 1763, 3040, 3046, 3058, 3116, 3126, 3141, 3146, 3151, 3166, 3169, 3180, 3198, 3205, 3257, 3624
Zero-point energy: 159.7 kcal/mol
Entropy at 298.15 K (vibrations below 60 cm^-1 counted as 60): 545.5 J/(mol K)
Rotational constants (GHz): 0.722, 0.330, 0.232

31
C13H15NO2
O -2.616 2.019 3.020
H -0.439 2.639 4.549
O 2.400 -0.998 0.613
H -3.314 1.735 0.952
N -0.849 1.084 1.919
C -2.149 0.574 -2.028
H -4.012 1.416 -1.402
H 0.318 1.084 4.161
C 3.797 -1.673 -1.190
C -0.862 0.181 -1.640
C 0.037 -0.413 -2.640
C -0.473 0.388 -0.320
H 1.521 -1.689 -3.328
H 0.530 0.143 -0.002
C 0.955 -1.374 -2.459
H -0.099 -0.051 -3.653
H 4.595 -1.246 -0.592
C 2.483 -1.537 -0.471
H 4.003 -2.724 -1.394
C -1.477 1.593 3.023
H -2.463 0.438 -3.054
H 0.416 -2.043 -0.484
C -1.352 0.937 0.615
H 0.089 0.744 2.052
C -2.640 1.307 0.231
H 1.456 -3.146 -1.403
C 1.255 -2.096 -1.173
H -1.202 1.146 5.076
H 3.741 -1.162 -2.152
C -3.018 1.122 -1.097
C -0.630 1.604 4.273

CC(=O)C/C=C\c1cccc(O)c1, C11H12O2:

Vibrational wavenumbers, cm⁻¹: 32, 48, 78, 107, 119, 139, 223, 236, 275, 386, 403, 414, 436, 470, 483, 527, 536, 558, 619, 670, 707, 738, 764, 811, 829, 885, 903, 916, 956, 987, 993, 998, 1015, 1052, 1075, 1098, 1176, 1182, 1193, 1221, 1258, 1277, 1296, 1303, 1354, 1368, 1396, 1439, 1470, 1481, 1487, 1492, 1542, 1646, 1657, 1688, 1767, 3041, 3045, 3116, 3128, 3146, 3166, 3167, 3181, 3192, 3197, 3212, 3824
Zero-point energy: 128.1 kcal/mol
Entropy at 298.15 K (vibrations below 60 cm^-1 counted as 60): 463.3 J/(mol K)
Rotational constants (GHz): 1.421, 0.494, 0.380

25
C11H12O2
H -1.199 -1.843 -1.610
O 1.223 -0.255 2.401
C 0.876 2.419 -2.474
H 1.095 -2.495 3.557
H 1.073 0.430 0.260
H -0.906 0.525 1.318
C 0.213 -0.927 2.404
C 1.280 1.943 -1.232
H -0.311 -3.001 2.580
C -0.097 1.722 -3.179
H 2.418 2.206 0.269
C -1.222 -1.401 0.412
C 0.715 0.793 -0.694
H -1.423 0.033 -3.211
H -1.888 -0.610 2.264
H -0.410 2.081 -4.149
H -0.557 -2.049 4.036
C -0.279 0.103 -1.393
H -1.698 -2.356 0.600
C -0.913 -1.113 -0.861
C 0.115 -2.206 3.191
C -1.017 -0.516 1.611
C -0.668 0.569 -2.652
H 1.332 3.313 -2.873
O 2.251 2.636 -0.574

CC(=O)C/C=C/c1cccc(S(C)(=O)=O)c1, C12H14O3S:

Vibrational wavenumbers, cm⁻¹: 18, 28, 39, 49, 75, 109, 110, 120, 172, 211, 233, 241, 265, 296, 316, 321, 373, 419, 434, 463, 484, 491, 539, 581, 611, 633, 698, 711, 769, 786, 819, 842, 870, 913, 930, 945, 965, 975, 978, 989, 1006, 1013, 1042, 1106, 1118, 1127, 1184, 1186, 1190, 1216, 1244, 1304, 1319, 1339, 1342, 1351, 1374, 1380, 1400, 1447, 1458, 1460, 1463, 1474, 1487, 1517, 1621, 1644, 1712, 1777, 3009, 3044, 3060, 3074, 3115, 3141, 3165, 3166, 3176, 3180, 3190, 3190, 3202, 3214
Zero-point energy: 148.7 kcal/mol
Entropy at 298.15 K (vibrations below 60 cm^-1 counted as 60): 549.3 J/(mol K)
Rotational constants (GHz): 1.348, 0.162, 0.151

30
C12H14O3S
C -0.050 1.278 1.751
H -1.218 -2.871 -3.259
C 0.496 -0.120 -0.241
O 0.415 -4.257 -1.472
H 2.656 -1.265 -3.275
H -2.081 2.969 4.997
H -0.330 1.412 3.867
C 2.050 -0.926 -2.447
H 1.487 1.773 -0.481
C -0.308 -3.226 -3.736
H 2.863 1.057 -2.383
C -0.305 0.253 0.933
O 2.162 -3.776 -3.182
H -0.461 -4.213 -4.166
H -1.779 0.983 2.989
H -3.292 3.030 3.727
C -2.324 3.426 4.038
H -1.153 -0.391 1.146
H -0.314 -2.118 -0.319
H 0.040 -2.529 -4.492
C 2.168 0.362 -1.934
C -0.885 1.608 2.942
C 0.364 -1.405 -0.769
C 1.137 -1.792 -1.858
O -0.803 3.900 2.267
H 0.801 1.923 1.575
H -2.393 4.504 4.139
S 0.948 -3.422 -2.508
C 1.396 0.761 -0.851
C -1.291 3.071 3.002

CC(=O)Cc1cccc(/C=C/[C@H]2CO2)c1, C13H14O2:

Vibrational wavenumbers, cm⁻¹: 20, 28, 45, 66, 81, 110, 116, 125, 193, 227, 261, 312, 374, 390, 433, 456, 478, 518, 538, 571, 642, 664, 709, 772, 794, 810, 820, 853, 892, 898, 916, 925, 968, 972, 991, 1001, 1016, 1033, 1050, 1072, 1101, 1113, 1162, 1164, 1175, 1176, 1189, 1243, 1265, 1277, 1289, 1323, 1331, 1345, 1354, 1395, 1428, 1470, 1475, 1482, 1487, 1522, 1524, 1630, 1652, 1705, 1771, 3042, 3057, 3110, 3112, 3119, 3131, 3161, 3165, 3166, 3174, 3178, 3181, 3201, 3210
Zero-point energy: 149.0 kcal/mol
Entropy at 298.15 K (vibrations below 60 cm^-1 counted as 60): 513.7 J/(mol K)
Rotational constants (GHz): 0.972, 0.295, 0.242

29
C13H14O2
H 2.848 2.760 -2.349
H -1.960 -2.029 2.514
C 1.281 1.937 -1.073
H 0.475 -4.315 -1.116
H -0.964 -4.797 -0.189
H 1.408 2.531 0.911
C -1.109 -2.879 -1.105
H 0.130 -3.599 0.484
H -2.800 -1.618 -0.866
H 0.923 1.227 -1.809
C -0.651 -0.353 2.820
C -0.304 -3.967 -0.446
C 1.643 4.426 -1.607
C 0.156 0.752 0.821
O -0.963 -2.580 -2.270
C 0.985 1.806 0.225
C 0.105 0.641 2.214
C 2.119 3.037 -1.595
C -1.370 -1.254 2.043
H -0.574 -0.086 -1.026
H 2.022 5.119 -2.347
O 2.604 3.984 -0.647
H 0.668 1.339 2.819
C -0.583 -0.153 0.055
H -0.681 -0.427 3.898
H 0.660 4.633 -1.202
H -2.634 -2.843 0.410
C -1.341 -1.156 0.652
C -2.093 -2.136 -0.219

CC(=O)Cc1cccc(/C=C\F)c1, C11H11FO:

Vibrational wavenumbers, cm⁻¹: 26, 30, 43, 84, 130, 159, 173, 218, 247, 355, 388, 403, 464, 477, 494, 543, 589, 649, 707, 720, 772, 802, 822, 824, 898, 913, 920, 930, 937, 999, 1014, 1029, 1048, 1056, 1119, 1164, 1183, 1199, 1254, 1266, 1273, 1308, 1336, 1355, 1396, 1425, 1466, 1471, 1481, 1487, 1530, 1631, 1651, 1714, 1773, 3040, 3058, 3111, 3121, 3164, 3166, 3175, 3183, 3197, 3232, 3240
Zero-point energy: 120.1 kcal/mol
Entropy at 298.15 K (vibrations below 60 cm^-1 counted as 60): 466.6 J/(mol K)
Rotational constants (GHz): 1.566, 0.407, 0.351

24
C11H11FO
C -0.954 0.068 -0.371
H -1.811 -1.821 3.130
H -2.595 1.272 0.326
C -0.803 -0.852 -1.404
O -1.988 0.664 2.676
H 4.482 2.284 -0.125
C 0.429 -0.997 -2.036
H -3.028 -0.390 -0.126
C -2.111 -0.169 1.806
C 1.520 -0.235 -1.646
C -2.270 0.233 0.350
H 0.538 -1.710 -2.841
H -3.060 -2.073 1.889
H -1.647 -1.451 -1.719
H 0.031 1.538 0.830
H -1.365 -2.139 1.429
H 2.253 2.197 0.705
H 2.467 -0.359 -2.145
C 3.741 1.625 -0.549
F 4.230 0.897 -1.564
C 1.389 0.695 -0.604
C 0.146 0.829 0.019
C 2.483 1.539 -0.122
C -2.077 -1.646 2.092